## Computed electron affinities of radicals (gas phase, 298.15 K, machine-learned potential, ±2 kJ/mol)

{"radical": "COC(=O)[CH]N=CCC1CC1", "anion": "COC(=O)[CH-]N=CCC1CC1", "electron_affinity_kj_per_mol": 164.5}
{"radical": "C#CCCCCOC([CH2])=O", "anion": "C#CCCCCOC([CH2-])=O", "electron_affinity_kj_per_mol": 174.8}
{"radical": "COC(=O)[C]1CCN(CO)C(=O)C1", "anion": "COC(=O)[C-]1CCN(CO)C(=O)C1", "electron_affinity_kj_per_mol": 187.0}
{"radical": "COC(=O)C1[CH]C(=O)N(CO)CC1", "anion": "COC(=O)C1[CH-]C(=O)N(CO)CC1", "electron_affinity_kj_per_mol": 193.0}
{"radical": "COC(=O)C1CCN(C[O])C(=O)C1", "anion": "COC(=O)C1CCN(C[O-])C(=O)C1", "electron_affinity_kj_per_mol": 247.5}
{"radical": "CC(C)C1[CH]C(=O)N(C(=O)O)C1", "anion": "CC(C)C1[CH-]C(=O)N(C(=O)O)C1", "electron_affinity_kj_per_mol": 252.4}
{"radical": "[C]#CCCCCOC(C)=O", "anion": "[C-]#CCCCCOC(C)=O", "electron_affinity_kj_per_mol": 301.7}
{"radical": "CC(C)C1CC(=O)N(C([O])=O)C1", "anion": "CC(C)C1CC(=O)N(C(=O)[O-])C1", "electron_affinity_kj_per_mol": 361.7}